## Calculated electron affinities of radicals (gas phase, 298.15 K, ±2 kJ/mol)

radical: anion, electron affinity (kJ/mol)
COC(=O)[C](C)Br: COC(=O)[C-](C)Br, 170.0
COCC(Br)Cc1ccc([NH])cc1: COCC(Br)Cc1ccc([NH-])cc1, 179.1
COC(=O)[C](Br)CC1CCC1: COC(=O)[C-](Br)CC1CCC1, 179.6
COCC(Br)C[CH]C(=O)O: COCC(Br)C[CH-]C(=O)O, 204.2
COC(=O)[C](Br)CC1CO1: COC(=O)[C-](Br)CC1CO1, 204.8
COC(=O)[C](Br)CC(F)F: COC(=O)[C-](Br)CC(F)F, 221.0
COCC(Br)CCC([O])=O: COCC(Br)CCC(=O)[O-], 356.7